## Calculated reaction energies (isolated molecules, 298.15 K, from a machine-learned potential, ±0.5 kcal/mol)

reaction: type | heat of reaction (kcal/mol) | Gibbs energy of reaction (kcal/mol) | log10 K
CC(=O)CCC(S)Br + hydrogen cyanide (C#N) = CC(O)(C#N)CCC(S)Br: addition of hydrogen cyanide to the carbonyl group | -9.0 | 2.5 | -1.8
CC(=O)CCC(S)Br + ammonia (N) = CC(=O)CCC(N)S + hydrogen bromide (Br): exchange of bromine for amino | 1.8 | 2.5 | -1.8
CC(=O)CCC(S)Br + methane (C) = acetone (CC(C)=O) + CCC(S)Br: exchange of groups with methane | 3.8 | 1.1 | -0.8
CC(=O)CCC(S)Br + hydroxylamine (NO) = CC(CCC(S)Br)=NO + water (O): oxime formation | -9.9 | -8.4 | 6.1
CC(=O)OCC(C)Br + water (O) = acetic acid (CC(=O)O) + CC(Br)CO: hydrolysis of the C(=O)-O bond | 2.2 | 1.0 | -0.7
CC(=O)OCC(C)Br = CC=COC(C)=O + hydrogen bromide (Br): loss of hydrogen bromide | 16.8 | 5.6 | -4.1
CC(=O)OCC(C)Br + chlorine (ClCl) = CC(Br)COC(=O)CCl + hydrogen chloride (Cl): chlorination of a saturated carbon | -22.9 | -21.8 | 16.0
CC(=O)OCC(C)Br = C=CCOC(C)=O + hydrogen bromide (Br): loss of hydrogen bromide | 20.1 | 9.1 | -6.7
CC(Br)B(O)O + methane (C) = ethane (CC) + OB(O)CBr: exchange of groups with methane | 3.6 | 2.4 | -1.8
CC(Br)B(O)O = C=CB(O)O + hydrogen bromide (Br): loss of hydrogen bromide | 18.5 | 7.7 | -5.6
CC(Br)B(O)O + hydrogen chloride (Cl) = CC(Cl)B(O)O + hydrogen bromide (Br): exchange of bromine for chlorine | 2.1 | 2.1 | -1.5
CC(Br)B(O)O + ammonia (N) = CC(N)B(O)O + hydrogen bromide (Br): exchange of bromine for amino | 5.8 | 6.5 | -4.8
CC(Br)Br = C=CBr + hydrogen bromide (Br): loss of hydrogen bromide | 17.0 | 6.5 | -4.8
CC(Br)Br + ammonia (N) = CC(N)Br + hydrogen bromide (Br): exchange of bromine for amino | -4.6 | -3.9 | 2.9
CC(Br)Br + hydrogen chloride (Cl) = CC(Cl)Br + hydrogen bromide (Br): exchange of bromine for chlorine | 1.5 | 1.5 | -1.1
CC(Br)Br + methane (C) = BrCBr + ethane (CC): exchange of groups with methane | 6.6 | 6.0 | -4.4
CC(Br)C(C)(C)C + methane (C) = neopentane (CC(C)(C)C) + bromoethane (CCBr): exchange of groups with methane | 3.5 | 2.6 | -1.9
CC(Br)C(C)(C)C + ammonia (N) = CC(N)C(C)(C)C + hydrogen bromide (Br): exchange of bromine for amino | 5.7 | 6.4 | -4.7
CC(Br)C(C)(C)C + methane (C) = CC(C)Br + isobutane (CC(C)C): exchange of groups with methane | 3.4 | 1.4 | -1.1
CC(Br)C(C)(C)C + hydrogen chloride (Cl) = CC(Cl)C(C)(C)C + hydrogen bromide (Br): exchange of bromine for chlorine | 1.7 | 1.7 | -1.2
CC(Br)C(F)F = C=CC(F)F + hydrogen bromide (Br): loss of hydrogen bromide | 18.7 | 7.8 | -5.7
CC(Br)C(F)F + methane (C) = CC(F)F + bromoethane (CCBr): exchange of groups with methane | 1.1 | -1.1 | 0.8
CC(Br)C(F)F + ammonia (N) = CC(N)C(F)F + hydrogen bromide (Br): exchange of bromine for amino | 1.7 | 2.3 | -1.7
CC(Br)C(F)F + chlorine (ClCl) = CC(Cl)(Br)C(F)F + hydrogen chloride (Cl): chlorination of a saturated carbon | -25.4 | -24.5 | 18.0
CC(Br)C(N)=O + ammonia (N) = CC(N)C(N)=O + hydrogen bromide (Br): exchange of bromine for amino | 1.8 | 2.4 | -1.7
CC(Br)C(N)=O + water (O) = CC(Br)C(=O)O + ammonia (N): hydrolysis of the C(=O)-N bond | 3.3 | 3.3 | -2.4
CC(Br)C(N)=O + methane (C) = CC(C)Br + formamide (NC=O): exchange of groups with methane | 6.1 | 3.9 | -2.9
CC(Br)C(N)=O + hydrogen chloride (Cl) = CC(Cl)C(N)=O + hydrogen bromide (Br): exchange of bromine for chlorine | 1.5 | 1.4 | -1.1
CC(Br)C1CCC1 + chlorine (ClCl) = CC(Br)C1(Cl)CCC1 + hydrogen chloride (Cl): chlorination of a saturated carbon | -30.9 | -29.9 | 21.9
CC(Br)C1CCC1 = CC=C1CCC1 + hydrogen bromide (Br): loss of hydrogen bromide | 19.2 | 7.9 | -5.8
CC(Br)C1CCC1 + chlorine (ClCl) = CC(Cl)(Br)C1CCC1 + hydrogen chloride (Cl): chlorination of a saturated carbon | -28.3 | -27.2 | 20.0
CC(Br)C1CCC1 + methane (C) = methylcyclobutane (CC1CCC1) + bromoethane (CCBr): exchange of groups with methane | 6.7 | 4.6 | -3.3